Bonds broken and formed (computed, gas phase, 298.15 K, bond dissociation enthalpies in kJ/mol, machine-learned potential, ±2 kJ/mol)

O=C(O)c1ccc(F)o1 + N -> NF + O=C(O)c1ccco1; broken F-C in O=C(O)c1ccc(F)o1 546.9, N-H in N 448.6; formed F-N in NF 291.8, C-H in O=C(O)c1ccco1 501.6; ΔH 995.5 - 793.4 = 202.1 kJ/mol